## Electron affinities of radicals (calculated, gas phase, 298.15 K, from a machine-learned potential, ±0.03 eV)

{"radical": "C[N]c1cccc2ncccc12", "anion": "C[N-]c1cccc2ncccc12", "electron_affinity_ev": 1.969}
{"radical": "C[N]c1cccc([Si](C)(C)CC(C)(C)C)n1", "anion": "C[N-]c1cccc([Si](C)(C)CC(C)(C)C)n1", "electron_affinity_ev": 2.119}